Geometry, calculated (isolated molecules, Å, at the energy minimum)

15
C6H8O
H 2.057 1.384 2.025
H 0.948 -1.277 -1.016
C 0.425 1.429 0.696
H -1.565 -2.869 -0.177
C 0.332 -2.113 -0.726
H 0.804 -3.072 -0.591
O -1.775 -0.930 -0.626
H 1.757 2.952 1.275
C -0.279 0.889 -0.120
C -1.149 0.250 -1.108
C 1.279 2.068 1.692
H -0.586 0.020 -2.016
H -1.966 0.917 -1.369
H 0.696 2.373 2.559
C -0.979 -2.021 -0.499

Structure: C=COCC#CC

16
C5H8O3
H 1.994 -1.180 -1.332
H -0.326 1.787 -0.886
H -0.386 0.257 2.418
H -1.688 1.609 -2.121
O 1.835 0.644 0.597
H 1.448 -2.770 -0.728
C 0.800 0.034 0.675
H -2.927 0.122 -0.673
O 0.610 -1.201 0.214
C 1.747 -1.766 -0.451
O -1.651 0.104 0.873
C -0.429 0.580 1.379
C -1.279 1.359 -1.156
H -0.375 1.668 1.344
H 2.603 -1.787 0.218
C -1.978 0.540 -0.371

Structure: C=COCC(=O)OC